**Bonds broken and formed (computed, isolated molecules, 298.15 K, bond dissociation enthalpies in kJ/mol, ±2 kJ/mol)**

CSCC1CCCOC1 + hydrogen chloride (Cl) -> ClCC1CCCOC1 + methanethiol (CS): ΔH 21.0 kJ/mol
  broken: C-S in CSCC1CCCOC1 304.7, Cl-H in hydrogen chloride (Cl) 431.1
  formed: C-Cl in ClCC1CCCOC1 354.5, S-H in methanethiol (CS) 360.3